**Geometry and vibrations, computed (isolated molecules, Å, at the energy minimum)**

**CS(=O)(=O)[C@]1(Nc2cnc(CN)c(NO)c2)CC[C@H]2CCC[C@H]2C1, C16H26N4O3S**

50
C16H26N4O3S
H -4.5570 -2.3323 -0.7462
S -0.3850 0.1413 -2.1051
H -4.0443 -3.7701 -1.6169
N -0.7640 0.5031 0.5413
H 3.2757 4.2626 3.5683
C 1.3631 0.4206 -2.1685
C -2.4271 -2.4009 -1.2770
C 1.4675 0.7030 1.5462
H 0.7078 -3.7299 -0.5116
C 0.4015 1.2533 0.8383
C -3.7445 -3.0517 -0.8525
N 3.6238 4.5719 2.6698
H 1.5167 0.8955 -3.1359
C 0.2102 -1.6982 -0.0688
H 2.2351 5.1724 1.1959
H 1.6739 1.0804 -1.3641
H 0.3453 -2.7697 -1.9360
H 4.6009 2.6839 2.2892
H 0.6478 5.5706 -0.7610
H -1.4160 -3.5128 1.2729
H -3.6969 -3.1750 1.3232
N 2.5722 1.3930 1.8425
H 1.2424 -1.3523 -0.1126
C 0.0387 -2.9626 -0.9073
H -1.4769 -4.2685 -1.6524
H 1.8814 -0.5332 -2.1365
O 0.5561 5.3088 0.1579
C -1.3971 -3.4735 -0.9062
C 0.4719 2.6004 0.4831
H -0.3337 3.0668 -0.0640
H -2.4021 -2.1915 -2.3428
O -0.6812 -0.8156 -3.1375
H -2.4721 -1.2483 0.5504
H -1.5064 1.1423 0.2844
C 3.9228 3.4033 1.8285
H 0.0071 -1.9179 0.9817
H 4.3857 3.7772 0.9122
C 2.6571 2.6710 1.4828
C 1.6048 3.3262 0.8159
H -3.9831 -4.7137 0.5476
O -1.0394 1.4245 -2.1356
C -2.1997 -1.1037 -0.4988
H -1.6434 -5.0855 0.5435
C -0.7561 -0.5760 -0.4385
H 1.4283 -0.3164 1.9012
C -1.8948 -4.0306 0.4408
N 1.7905 4.6632 0.4353
H -2.8545 -0.3190 -0.8878
H 4.4684 5.0989 2.8467
C -3.4214 -3.7854 0.4638

Frequencies (harmonic, cm-1): 25, 32, 54, 68, 79, 81, 93, 128, 134, 154, 163, 179, 198, 206, 219, 236, 242, 255, 273, 287, 312, 325, 334, 345, 353, 355, 386, 388, 431, 450, 469, 492, 508, 532, 544, 574, 578, 590, 604, 634, 663, 691, 732, 767, 769, 783, 790, 804, 824, 840, 873, 880, 899, 903, 911, 914, 920, 940, 955, 968, 972, 989, 1001, 1019, 1033, 1044, 1053, 1055, 1067, 1078, 1098, 1117, 1155, 1160, 1166, 1175, 1187, 1199, 1219, 1229, 1242, 1251, 1263, 1270, 1279, 1293, 1296, 1312, 1327, 1335, 1340, 1342, 1344, 1347, 1349, 1362, 1384, 1389, 1392, 1402, 1413, 1420, 1438, 1457, 1462, 1475, 1485, 1492, 1495, 1498, 1507, 1512, 1525, 1538, 1544, 1626, 1651, 1658, 3025, 3029, 3032, 3041, 3044, 3045, 3052, 3060, 3063, 3070, 3082, 3085, 3088, 3093, 3101, 3113, 3123, 3162, 3182, 3202, 3218, 3443, 3502, 3522, 3590, 3827
Zero-point energy: 1122 kJ/mol
Entropy at 298.15 K (vibrations below 60 cm^-1 counted as 60): 660.3 J/(mol K)
Rotational constants (GHz): 0.486, 0.120, 0.111

**CS(=O)(=O)[C@]1(Nc2cnc(CN)c(NO)c2)CC[C@@H]2CCC[C@@H]2C1, C16H26N4O3S**

50
C16H26N4O3S
H 0.4627 2.2270 5.6674
C -0.6632 0.5019 2.9847
C -0.1765 -1.0599 -2.0671
C 0.8337 -0.5387 -1.2611
C 0.2025 2.1040 1.2235
H -2.5778 -0.2242 2.3014
C 0.4617 1.5199 4.8393
O -1.9156 -2.0508 -3.9152
H -0.7726 4.1396 -2.3298
H 2.2362 2.0330 3.6424
H 1.4380 -5.3037 -4.7564
C 0.5853 1.2373 2.4173
C 1.1953 -3.0286 -2.3451
H -2.3215 1.4808 1.9926
H -1.5017 2.1002 4.1675
C -1.3246 0.1751 0.6001
C 1.1491 2.0705 3.5879
C -0.9347 1.1785 4.3290
H -0.5519 -3.4612 -4.1381
H 2.3818 -4.7559 -2.5333
H 2.7813 -0.9272 -0.4294
H -1.5101 0.5508 5.0084
C 1.4227 -4.4010 -2.9125
H 1.6454 0.9817 -0.2510
H -2.1519 0.0383 -0.0964
H 0.1825 4.1415 -0.8230
H -0.3822 -0.5381 3.1746
C -1.8271 0.5079 2.0012
H 0.6403 -5.0757 -2.5570
H -2.7482 -2.3049 -3.5111
H -0.7820 -0.7717 0.6282
C 0.0020 -2.3268 -2.6026
H 0.5977 3.0034 -2.1552
N 0.7749 0.7522 -0.7053
N -0.9880 -2.9716 -3.3601
C -0.3506 1.2537 0.0717
H -1.0594 -0.4849 -2.2966
H 0.8663 3.1181 3.4560
N 1.3328 -4.3708 -4.3803
C 1.9773 -1.3069 -1.0516
C -0.1966 3.5307 -1.6369
N 2.1614 -2.5118 -1.5915
S -1.3507 2.3492 -1.0071
H 1.0651 2.6759 0.8690
O -2.3014 3.0358 -0.1735
O -1.8331 1.5848 -2.1244
H 0.9632 0.6101 5.1767
H 1.3252 0.5001 2.0953
H 2.0902 -3.8142 -4.7552
H -0.5534 2.8266 1.5329

Frequencies (harmonic, cm-1): 20, 30, 45, 51, 58, 88, 92, 124, 134, 140, 158, 189, 200, 215, 233, 240, 242, 265, 274, 279, 306, 317, 325, 347, 353, 363, 387, 403, 429, 450, 479, 507, 514, 523, 538, 544, 554, 565, 584, 602, 628, 672, 680, 760, 766, 769, 772, 807, 851, 869, 873, 886, 891, 906, 907, 931, 936, 944, 963, 965, 976, 997, 1007, 1027, 1034, 1039, 1052, 1061, 1076, 1080, 1090, 1130, 1143, 1157, 1167, 1174, 1185, 1205, 1212, 1222, 1250, 1253, 1269, 1274, 1284, 1289, 1304, 1318, 1329, 1329, 1339, 1339, 1345, 1348, 1352, 1360, 1370, 1383, 1385, 1395, 1399, 1420, 1442, 1456, 1469, 1488, 1493, 1495, 1496, 1497, 1507, 1512, 1518, 1532, 1546, 1628, 1649, 1657, 3013, 3025, 3027, 3031, 3032, 3035, 3041, 3047, 3049, 3066, 3080, 3090, 3095, 3097, 3099, 3101, 3107, 3140, 3169, 3186, 3237, 3444, 3501, 3571, 3588, 3828
Zero-point energy: 1121 kJ/mol
Entropy at 298.15 K (vibrations below 60 cm^-1 counted as 60): 664.8 J/(mol K)
Rotational constants (GHz): 0.350, 0.136, 0.114

**CS(=O)(=O)[C@]1(O)C[C@H](F)C[C@H](CN)C1, C8H16FNO3S**

30
C8H16FNO3S
S 0.9455 -1.5993 -1.9327
H 1.7961 1.1347 -2.0296
H -1.1917 1.3706 3.0621
F 2.1940 2.9443 -0.1623
H -1.3755 1.2750 0.5725
C 1.4970 0.8637 -1.0167
O 2.0697 -2.1359 -1.2214
H -0.1009 -3.5623 -2.5259
H -0.4860 -3.1259 -0.8367
H 2.3512 0.3972 -0.5241
C 0.6284 1.7548 1.1599
N -2.2173 -0.4144 2.4500
H 0.6276 -0.9989 0.8615
H -3.0117 0.1161 2.1154
O 1.0865 -1.1928 -3.3077
H -1.2936 -2.2722 -2.1976
C 0.3323 -0.1245 -1.0615
H -1.0312 -1.1303 0.2651
O -0.7551 0.3659 -1.8148
H 1.4619 1.2945 1.6989
C -0.3853 -2.7572 -1.8524
H -0.4433 0.4839 -2.7206
C -0.5510 0.7881 1.1048
C -1.0326 0.4394 2.5059
H 0.3109 2.6451 -0.7695
H -2.4595 -0.7441 3.3739
C -0.1682 -0.4711 0.3293
C 1.0906 2.0985 -0.2370
H -0.2444 -0.1122 3.0233
H 0.3558 2.6693 1.6880

Frequencies (harmonic, cm-1): 54, 85, 96, 115, 123, 170, 192, 203, 228, 242, 249, 288, 310, 317, 347, 378, 400, 422, 459, 473, 477, 491, 536, 542, 575, 756, 812, 834, 865, 884, 898, 926, 956, 972, 983, 995, 1022, 1040, 1081, 1090, 1101, 1143, 1154, 1172, 1181, 1191, 1220, 1284, 1289, 1301, 1315, 1332, 1339, 1349, 1360, 1386, 1395, 1408, 1419, 1424, 1433, 1458, 1469, 1488, 1491, 1510, 1518, 1661, 2987, 3017, 3030, 3047, 3059, 3061, 3066, 3067, 3094, 3117, 3126, 3171, 3185, 3505, 3592, 3761
Zero-point energy: 661 kJ/mol
Entropy at 298.15 K (vibrations below 60 cm^-1 counted as 60): 501.8 J/(mol K)
Rotational constants (GHz): 0.764, 0.482, 0.347

**CS(=O)(=O)[C@]1(O)C[C@H](F)C[C@@H](CN)C1, C8H16FNO3S**

30
C8H16FNO3S
H 0.1885 -2.6358 2.3749
C 0.0172 0.6676 1.7550
C 1.1647 -0.5514 -3.3829
F -3.1873 0.7269 -0.1843
H -0.3434 -0.4647 3.5370
C 0.4093 0.0646 -0.7302
O 0.4577 -1.3363 -0.7075
H 1.9240 0.3140 0.7632
C -1.9047 0.2706 0.1159
H -1.5460 2.0412 1.1926
H -1.2126 -1.9487 1.9475
S 1.5643 0.5456 -2.0593
H -2.1101 0.7225 2.2050
H 1.3424 -1.5698 -3.0566
H -1.9913 -0.8078 0.2498
H 0.3367 1.4709 2.4239
C -1.4414 0.9700 1.3781
C 0.9476 0.7399 0.5322
H 1.2537 -0.6935 2.8360
H 1.8359 -0.2700 -4.1911
H -1.3751 0.0711 -1.9465
H 1.1071 1.7924 0.2855
C -0.9951 0.5699 -1.0553
O 1.2366 1.8876 -2.4581
O 2.8973 0.2449 -1.6226
H -0.9755 1.6448 -1.2355
H 0.1316 -0.4003 -3.6814
C 0.1954 -0.5967 2.5943
N -0.2081 -1.8322 1.9065
H 0.2805 -1.6374 0.2136

Frequencies (harmonic, cm-1): 52, 94, 112, 137, 147, 166, 183, 228, 251, 265, 280, 312, 334, 339, 359, 366, 400, 444, 458, 478, 504, 530, 547, 688, 745, 799, 812, 822, 866, 891, 905, 926, 956, 969, 975, 988, 1018, 1033, 1084, 1087, 1106, 1118, 1141, 1176, 1197, 1207, 1232, 1283, 1297, 1312, 1327, 1346, 1349, 1364, 1374, 1386, 1396, 1405, 1424, 1430, 1455, 1465, 1478, 1484, 1503, 1510, 1516, 1660, 3015, 3032, 3040, 3049, 3064, 3069, 3072, 3087, 3092, 3105, 3125, 3171, 3196, 3306, 3505, 3585
Zero-point energy: 664 kJ/mol
Entropy at 298.15 K (vibrations below 60 cm^-1 counted as 60): 488.3 J/(mol K)
Rotational constants (GHz): 0.924, 0.468, 0.394

**CS(=O)(=O)[C@]1(O)C[C@@H](F)C[C@@H](CN)C1, C8H16FNO3S**

30
C8H16FNO3S
C -1.2421 -0.3490 1.2428
O 0.6406 -1.4063 2.1895
H -0.6015 -3.6253 1.4878
C -0.8792 1.6463 -0.2237
O -0.2882 -1.8067 -1.4911
H 1.0583 2.4709 -2.9502
H -1.9130 -1.1737 1.4797
C 1.0877 0.2644 0.4810
C -1.7975 0.4963 0.1121
N 0.9727 3.0267 -2.1090
H 0.3856 0.5146 -1.5304
H 2.0436 -0.1670 0.1756
H 1.2771 0.8880 1.3601
H -1.9945 -0.1077 -0.7733
S 0.2293 -2.2256 -0.2184
H 1.5173 -1.7693 2.0148
H -0.7821 2.2814 0.6632
H -1.1781 0.2785 2.1343
C -0.8510 -3.4564 0.4448
C 0.4963 1.1278 -0.6326
H -1.3059 2.2506 -1.0209
H -0.6502 -4.3463 -0.1478
H -1.8831 -3.1451 0.3188
C 0.1688 -0.8503 0.9827
C 1.4517 2.2685 -0.9572
F -3.0276 0.9940 0.5425
O 1.5735 -2.7347 -0.1287
H 2.4583 1.8550 -1.0950
H 1.5362 3.8536 -2.2490
H 1.4972 2.9472 -0.1021

Frequencies (harmonic, cm-1): 52, 68, 99, 134, 138, 178, 187, 213, 229, 241, 273, 289, 299, 308, 346, 358, 418, 436, 462, 471, 485, 491, 529, 546, 592, 646, 782, 834, 874, 879, 913, 929, 958, 972, 975, 988, 1015, 1054, 1096, 1107, 1110, 1142, 1152, 1168, 1181, 1185, 1212, 1282, 1290, 1297, 1314, 1326, 1340, 1349, 1359, 1389, 1400, 1414, 1417, 1424, 1433, 1458, 1468, 1485, 1495, 1513, 1517, 1661, 2980, 3021, 3024, 3045, 3054, 3063, 3066, 3083, 3088, 3114, 3126, 3169, 3187, 3507, 3595, 3767
Zero-point energy: 661 kJ/mol
Entropy at 298.15 K (vibrations below 60 cm^-1 counted as 60): 499.9 J/(mol K)
Rotational constants (GHz): 0.825, 0.475, 0.388